Bond lengths and angles of CC(=O)NC(=O)c1ccc2c(c1)[C@@H](NC[C@@H]1CS1)N2 (computed, gas phase, atoms numbered as in the SMILES, hydrogens last)

bond,length (Å)
C1-C2,1.497
C2=O3,1.211
C2-N4,1.399
N4-C5,1.386
C5=O6,1.214
C5-C7,1.491
C7:C8,1.401
C8:C9,1.401
C9:C10,1.380
C10:C11,1.391
C11:C12,1.369
C11-C13,1.516
C13-N14,1.412
N14-C15,1.455
C15-C16,1.512
C16-C17,1.479
C17-S18,1.815
C13-N19,1.551
C12:C7,1.410
S18-C16,1.814
N19-C10,1.416

angle,value (degrees)
C1-C2-O3,123.6
C1-C2-N4,118.7
O3-C2-N4,117.8
C2-N4-C5,129.5
N4-C5-O6,123.0
N4-C5-C7,115.2
O6-C5-C7,121.9
C5-C7-C8,122.6
C5-C7-C12,116.2
C8-C7-C12,121.1
C7-C8-C9,122.9
C8-C9-C10,114.5
C9-C10-C11,122.9
C9-C10-N19,141.2